## Geometry and vibrations, computed (isolated molecules, Å, at the energy minimum)

### N#Cc1ccc(C2=CCC[C@H]2c2ccco2)cc1, C16H13NO

31
N#Cc1ccc(C2=CCC[C@H]2c2ccco2)cc1
N 2.129 1.164 5.927
C 1.625 1.072 4.888
C 1.005 0.957 3.600
C 0.915 -0.285 2.976
C 0.316 -0.389 1.728
C -0.200 0.737 1.078
C -0.830 0.615 -0.241
C -1.162 1.613 -1.076
C -1.776 1.110 -2.351
C -2.141 -0.337 -1.993
C -1.140 -0.725 -0.883
C 0.099 -1.344 -1.439
C 1.346 -0.878 -1.701
C 2.067 -1.963 -2.301
C 1.201 -3.001 -2.356
O -0.006 -2.646 -1.834
C -0.109 1.977 1.727
C 0.487 2.092 2.969
H 1.314 -1.161 3.466
H 0.268 -1.356 1.248
H -0.979 2.662 -0.888
H -1.048 1.155 -3.165
H -2.641 1.695 -2.662
H -2.100 -1.021 -2.839
H -3.148 -0.363 -1.579
H -1.590 -1.427 -0.178
H 1.706 0.114 -1.487
H 3.087 -1.966 -2.640
H 1.278 -4.011 -2.713
H -0.521 2.858 1.258
H 0.550 3.052 3.461

Harmonic vibrations (cm^-1): 30, 37, 45, 73, 106, 116, 157, 183, 213, 260, 276, 297, 371, 398, 406, 479, 541, 549, 555, 579, 610, 641, 656, 684, 737, 746, 769, 780, 823, 829, 847, 856, 873, 879, 887, 902, 928, 952, 976, 988, 988, 1006, 1030, 1038, 1051, 1072, 1104, 1134, 1162, 1176, 1198, 1205, 1215, 1229, 1257, 1264, 1285, 1314, 1316, 1329, 1338, 1359, 1371, 1426, 1442, 1485, 1502, 1547, 1548, 1600, 1633, 1656, 1666, 2278, 3029, 3049, 3064, 3089, 3123, 3192, 3198, 3199, 3212, 3213, 3256, 3267, 3292
Zero-point energy: 649 kJ/mol
Entropy at 298.15 K (vibrations below 60 cm^-1 counted as 60): 512.1 J/(mol K)
Rotational constants (GHz): 0.780, 0.247, 0.204

### N#Cc1ccc([C@H]2CCC=C2OC(F)(F)F)cc1, C13H10F3NO

28
N#Cc1ccc([C@H]2CCC=C2OC(F)(F)F)cc1
N 5.277 -1.690 2.027
C 4.230 -1.506 1.569
C 2.931 -1.274 1.004
C 2.192 -0.156 1.394
C 0.941 0.069 0.841
C 0.408 -0.812 -0.102
C -0.976 -0.603 -0.679
C -2.114 -1.027 0.279
C -2.596 0.269 0.959
C -2.166 1.346 -0.000
C -1.298 0.847 -0.878
O -0.596 1.460 -1.896
C -0.625 2.807 -1.982
F 0.143 3.157 -2.995
F -0.164 3.394 -0.879
F -1.852 3.278 -2.200
C 1.158 -1.924 -0.483
C 2.411 -2.161 0.061
H 2.605 0.531 2.118
H 0.379 0.947 1.133
H -1.034 -1.145 -1.624
H -2.928 -1.444 -0.312
H -1.788 -1.785 0.988
H -2.127 0.415 1.935
H -3.673 0.263 1.121
H -2.488 2.373 0.062
H 0.758 -2.608 -1.220
H 2.991 -3.021 -0.242

Harmonic vibrations (cm^-1): 21, 23, 40, 78, 94, 118, 139, 154, 194, 244, 255, 289, 369, 380, 408, 410, 454, 492, 546, 549, 563, 599, 630, 653, 665, 683, 738, 755, 759, 806, 831, 854, 859, 873, 889, 928, 974, 977, 993, 997, 1040, 1053, 1070, 1130, 1171, 1187, 1200, 1218, 1222, 1226, 1241, 1260, 1282, 1286, 1307, 1322, 1331, 1336, 1365, 1394, 1448, 1491, 1511, 1546, 1612, 1659, 1710, 2281, 3033, 3061, 3072, 3091, 3125, 3182, 3184, 3209, 3209, 3235
Zero-point energy: 542 kJ/mol
Entropy at 298.15 K (vibrations below 60 cm^-1 counted as 60): 521.9 J/(mol K)
Rotational constants (GHz): 0.704, 0.238, 0.203

### N#Cc1ccc([C@H]2CCC=C2c2cccs2)cc1, C16H13NS

31
N#Cc1ccc([C@H]2CCC=C2c2cccs2)cc1
N -4.258 -2.972 -2.985
C -3.384 -2.552 -2.351
C -2.304 -2.034 -1.563
C -2.123 -2.476 -0.252
C -1.077 -1.966 0.504
C -0.200 -1.018 -0.026
C 0.960 -0.523 0.810
C 2.271 -1.293 0.514
C 3.054 -0.410 -0.471
C 2.490 0.957 -0.208
C 1.347 0.908 0.494
C 0.490 2.015 0.876
C -0.736 1.944 1.492
C -1.326 3.217 1.709
C -0.541 4.237 1.256
S 0.916 3.658 0.565
C -0.396 -0.582 -1.337
C -1.437 -1.084 -2.105
H -2.800 -3.207 0.165
H -0.940 -2.307 1.522
H 0.684 -0.631 1.860
H 2.838 -1.385 1.440
H 2.080 -2.295 0.134
H 2.877 -0.703 -1.510
H 4.130 -0.464 -0.307
H 2.936 1.866 -0.589
H -1.202 1.009 1.764
H -2.287 3.368 2.176
H -0.736 5.295 1.293
H 0.264 0.167 -1.754
H -1.587 -0.740 -3.118

Harmonic vibrations (cm^-1): 25, 30, 36, 87, 90, 126, 138, 167, 203, 258, 259, 283, 356, 408, 409, 423, 489, 499, 549, 561, 576, 614, 650, 656, 663, 710, 740, 757, 762, 807, 822, 841, 844, 854, 860, 873, 880, 916, 932, 974, 978, 986, 994, 1040, 1047, 1064, 1076, 1101, 1129, 1163, 1197, 1199, 1220, 1225, 1244, 1269, 1283, 1292, 1317, 1326, 1336, 1360, 1373, 1387, 1445, 1477, 1488, 1505, 1544, 1560, 1610, 1658, 1674, 2279, 3022, 3046, 3063, 3084, 3117, 3176, 3186, 3187, 3207, 3208, 3211, 3227, 3255
Zero-point energy: 640 kJ/mol
Entropy at 298.15 K (vibrations below 60 cm^-1 counted as 60): 521.1 J/(mol K)
Rotational constants (GHz): 0.612, 0.240, 0.197

### NC(=O)C1=CCC[C@H]1C1CC1, C9H13NO

24
NC(=O)C1=CCC[C@H]1C1CC1
N -2.364 -2.124 -0.568
C -1.512 -1.528 0.317
O -1.775 -1.430 1.502
C -0.220 -1.049 -0.236
C 0.378 -1.451 -1.364
C 1.697 -0.756 -1.569
C 1.970 -0.133 -0.188
C 0.588 0.005 0.482
C -0.019 1.375 0.292
C -1.109 1.837 1.216
C 0.265 2.445 1.307
H -3.280 -2.347 -0.221
H -2.265 -1.945 -1.549
H -0.018 -2.183 -2.055
H 2.485 -1.439 -1.884
H 1.604 0.001 -2.353
H 2.490 0.822 -0.245
H 2.586 -0.818 0.394
H 0.629 -0.205 1.552
H -0.092 1.698 -0.740
H -1.901 2.445 0.807
H -1.411 1.148 1.990
H 0.396 3.459 0.959
H 0.878 2.171 2.153

Harmonic vibrations (cm^-1): 51, 76, 87, 130, 181, 214, 265, 306, 339, 348, 432, 489, 522, 577, 649, 677, 755, 773, 819, 834, 851, 882, 894, 929, 953, 964, 1002, 1037, 1052, 1061, 1079, 1091, 1123, 1134, 1136, 1202, 1219, 1225, 1241, 1269, 1299, 1318, 1329, 1350, 1414, 1428, 1476, 1486, 1504, 1518, 1623, 1669, 1748, 3028, 3056, 3069, 3086, 3114, 3136, 3141, 3150, 3186, 3228, 3244, 3602, 3736
Zero-point energy: 543 kJ/mol
Entropy at 298.15 K (vibrations below 60 cm^-1 counted as 60): 426.8 J/(mol K)
Rotational constants (GHz): 1.347, 1.064, 0.677

### NC(=O)C1=CCC[C@H]1c1ccc(N)cc1, C12H14N2O

29
NC(=O)C1=CCC[C@H]1c1ccc(N)cc1
N 0.553 -1.468 2.190
C -0.796 -1.620 2.051
O -1.513 -1.921 2.990
C -1.326 -1.460 0.668
C -2.591 -1.772 0.365
C -2.863 -1.659 -1.105
C -1.658 -0.852 -1.609
C -0.533 -1.082 -0.572
C 0.386 0.106 -0.435
C -0.054 1.291 0.162
C 0.782 2.389 0.284
C 2.097 2.338 -0.190
N 2.919 3.464 -0.121
C 2.545 1.161 -0.786
C 1.697 0.065 -0.903
H 0.900 -1.468 3.133
H 1.078 -0.968 1.494
H -3.302 -2.125 1.098
H -2.897 -2.658 -1.549
H -3.816 -1.181 -1.329
H -1.910 0.209 -1.607
H -1.346 -1.115 -2.619
H 0.077 -1.942 -0.871
H -1.064 1.348 0.548
H 0.419 3.296 0.751
H 2.687 4.103 0.621
H 3.905 3.260 -0.133
H 3.558 1.103 -1.163
H 2.067 -0.842 -1.365

Harmonic vibrations (cm^-1): 41, 49, 61, 86, 145, 175, 220, 237, 281, 286, 354, 381, 397, 412, 416, 427, 496, 542, 561, 589, 624, 629, 653, 668, 742, 758, 793, 834, 839, 841, 853, 893, 916, 944, 956, 968, 978, 1023, 1033, 1064, 1092, 1111, 1127, 1144, 1176, 1198, 1231, 1235, 1266, 1286, 1308, 1318, 1329, 1345, 1354, 1379, 1385, 1472, 1486, 1503, 1557, 1629, 1631, 1657, 1675, 1675, 1746, 3005, 3026, 3055, 3085, 3113, 3164, 3165, 3180, 3182, 3214, 3567, 3573, 3670, 3708
Zero-point energy: 635 kJ/mol
Entropy at 298.15 K (vibrations below 60 cm^-1 counted as 60): 484.0 J/(mol K)
Rotational constants (GHz): 1.077, 0.386, 0.328